Conformers, computed (isolated molecules, atoms numbered as in the SMILES, hydrogens last, from a machine-learned potential, ±0.4 kJ/mol)

C[S@](=O)C[C@H](N)c1ccc(N)cc1

conformer: shape | energy above the lowest (kJ/mol)
1: C1-S2-C4-C5 168°; S2-C4-C5-N6 -78°; C4-C5-N6-H20 175°; C4-C5-C7-C8 -100°; C9-C10-N11-H24 -156°; hydrogen bond N6-H···O3 2.13 Å | 0.00
2: C1-S2-C4-C5 96°; S2-C4-C5-N6 -59°; C4-C5-N6-H20 78°; C4-C5-C7-C8 77°; C9-C10-N11-H24 157°; hydrogen bond N6-H···O3 2.25 Å | 2.91
3: C1-S2-C4-C5 171°; S2-C4-C5-N6 -178°; C4-C5-N6-H20 -178°; C4-C5-C7-C8 -100°; C9-C10-N11-H24 156° | 4.61
4: C1-S2-C4-C5 167°; S2-C4-C5-N6 -174°; C4-C5-N6-H20 176°; C4-C5-C7-C8 -107°; C9-C10-N11-H24 26° | 8.23
5: C1-S2-C4-C5 -95°; S2-C4-C5-N6 -176°; C4-C5-N6-H20 62°; C4-C5-C7-C8 74°; C9-C10-N11-H24 157° | 8.55

[C-]#[N+]CC1CC1

conformer: shape; energy above the lowest (kJ/mol)
1: N2-C3-C4-C5 -37°; 0.00
2: N2-C3-C4-C5 -82°; 0.22

C=Cc1ccc(Oc2cccnc2)cc1

conformer: shape | energy above the lowest (kJ/mol)
1: C1-C2-C3-C4 7°; C5-C6-O7-C8 -43°; C6-O7-C8-C9 -37° | 0.00
2: C1-C2-C3-C4 172°; C5-C6-O7-C8 -55°; C6-O7-C8-C9 -26° | 0.33
3: C1-C2-C3-C4 7°; C5-C6-O7-C8 -73°; C6-O7-C8-C9 -13° | 0.47
4: C1-C2-C3-C4 -174°; C5-C6-O7-C8 -43°; C6-O7-C8-C9 147° | 0.75

CC(C)[C@H]1CNC[C@H]1F

conformer: shape; energy above the lowest (kJ/mol)
1: C1-C2-C4-C5 -175°; 0.00
2: C1-C2-C4-C5 -172°; 11.66
3: C1-C2-C4-C5 -47°; 15.14
4: C1-C2-C4-C5 165°; 23.66